# Computed bonds broken and formed (gas phase, 298.15 K, bond dissociation enthalpies in kJ/mol, ±3 kJ/mol)

Clc1ccc(CCCC2CC2)cc1 + chloromethane (CCl) → methane (C) + Clc1ccc(CCCC2CC2Cl)cc1: ΔH -18.6 kJ/mol
  broken: H-C in Clc1ccc(CCCC2CC2)cc1 455.0, C-Cl in chloromethane (CCl) 349.7
  formed: H-C in methane (C) 438.0, C-Cl in Clc1ccc(CCCC2CC2Cl)cc1 385.3